Computed heats of reaction (gas phase, 298.15 K, ±0.4 to 1 kcal/mol)

reaction: type | reaction enthalpy (kcal/mol) | Gibbs energy of reaction (kcal/mol)
C=CC(OC(C)=N)c1ccc(C#N)cc1 + chlorine, ClCl → C=CC(OC(C)=N)c1ccc(C#N)cc1Cl + hydrogen chloride, Cl: chlorination of the aromatic ring | -27.9 | -27.3
C=CC(OC(C)=N)c1ccc(C#N)cc1 + chlorine, ClCl → C=CC(OC(C)=N)c1ccc(C#N)c(Cl)c1 + hydrogen chloride, Cl: chlorination of the aromatic ring | -27.5 | -26.8
C=CC(OC(C)=N)c1ccc(C#N)cc1 + hydrogen bromide, Br → CC(=N)OC(c1ccc(C#N)cc1)C(C)Br: addition of hydrogen bromide to the C=C bond | -19.7 | -8.8
C=CC(OC(C)=N)c1ccc(C#N)cc1 + nitric acid, O[N+](=O)[O-] → C=CC(OC(C)=N)c1ccc(C#N)cc1[N+](=O)[O-] + water, O: nitration of the aromatic ring with nitric acid | -25.6 | -23.9
C=CC(OC(C)=N)c1ccc(C#N)cc1 + water, O → C=CC(OC(C)=N)c1ccc(C(N)=O)cc1: addition of water to the C≡N bond | -17.2 | -5.8
C=CC(OC(C)=N)c1ccc(C#N)cc1 + hydrogen, [H][H] → C=CC(OC(C)N)c1ccc(C#N)cc1: hydrogenation of the C=N bond | -13.7 | -5.0
C=CC(OC(C)=N)c1ccc(C#N)cc1 + methane, C → hydrogen cyanide, C#N + C=CC(OC(C)=N)c1ccc(C)cc1: exchange of groups with methane | 9.4 | 8.2
C=CC(OC(C)=N)c1ccc(C#N)cc1 + bromine, BrBr → CC(=N)OC(c1ccc(C#N)cc1)C(Br)CBr: addition of bromine to the C=C bond | -29.6 | -17.4
CC(C)c1nccc(C(=O)O)n1 + nitric acid, O[N+](=O)[O-] → CC(C)c1ncc([N+](=O)[O-])c(C(=O)O)n1 + water, O: nitration of the aromatic ring with nitric acid | -17.6 | -16.5
CC(C)c1nccc(C(=O)O)n1 → CC(C)c1ncccn1 + carbon dioxide, O=C=O: loss of carbon dioxide | -4.0 | -15.1
CC(C)c1nccc(C(=O)O)n1 + nitric acid, O[N+](=O)[O-] → CC(C)c1nc(C(=O)O)cc([N+](=O)[O-])n1 + water, O: nitration of the aromatic ring with nitric acid | -24.7 | -23.4
CC(C)c1nccc(C(=O)O)n1 + chlorine, ClCl → CC(C)(Cl)c1nccc(C(=O)O)n1 + hydrogen chloride, Cl: chlorination of a saturated carbon | -29.4 | -28.2
CC(C)c1nccc(C(=O)O)n1 + chlorine, ClCl → CC(C)c1nc(Cl)cc(C(=O)O)n1 + hydrogen chloride, Cl: chlorination of the aromatic ring | -30.3 | -29.8
CC(C)c1nccc(C(=O)O)n1 + chlorine, ClCl → CC(CCl)c1nccc(C(=O)O)n1 + hydrogen chloride, Cl: chlorination of a saturated carbon | -28.6 | -27.8
CC(C)c1nccc(C(=O)O)n1 + methane, C → propane, CCC + Cc1nccc(C(=O)O)n1: exchange of groups with methane | 4.2 | 1.7
CC(C)c1nccc(C(=O)O)n1 + chlorine, ClCl → CC(C)c1ncc(Cl)c(C(=O)O)n1 + hydrogen chloride, Cl: chlorination of the aromatic ring | -22.9 | -22.5
OCC=CF + bromine, BrBr → OCC(Br)C(F)Br: addition of bromine to the C=C bond | -28.6 | -16.9
OCC=CF + chlorine, ClCl → OC(Cl)C=CF + hydrogen chloride, Cl: chlorination of a saturated carbon | -32.3 | -31.8
OCC=CF + 1,3-butadiene, C=CC=C → OCC1CC=CCC1F: Diels-Alder reaction with 1,3-butadiene | -43.7 | -28.8
OCC=CF + methane, C → CC=CF + methanol, CO: exchange of groups with methane | 4.2 | 2.1
OCC=CF + hydrogen chloride, Cl → OCCC(F)Cl: addition of hydrogen chloride to the C=C bond | -17.7 | -7.0
OCC=CF + water, O → OCC(O)CF: addition of water to the C=C bond | -13.0 | -1.5
OCC=CF + water, O → OCCC(O)F: addition of water to the C=C bond | -22.3 | -10.4
OCC=CF → O=CC=CF + hydrogen, [H][H]: loss of hydrogen from the alcohol | 14.6 | 6.2
CS(=O)(=O)c1cc(N)ccn1 + nitric acid, O[N+](=O)[O-] → CS(=O)(=O)c1nccc(N)c1[N+](=O)[O-] + water, O: nitration of the aromatic ring with nitric acid | -20.6 | -18.6
CS(=O)(=O)c1cc(N)ccn1 + nitric acid, O[N+](=O)[O-] → CS(=O)(=O)c1cc(N)cc([N+](=O)[O-])n1 + water, O: nitration of the aromatic ring with nitric acid | -27.8 | -26.5
CS(=O)(=O)c1cc(N)ccn1 + chlorine, ClCl → CS(=O)(=O)c1cc(N)cc(Cl)n1 + hydrogen chloride, Cl: chlorination of the aromatic ring | -30.2 | -29.6
CS(=O)(=O)c1cc(N)ccn1 + chlorine, ClCl → Nc1ccnc(S(=O)(=O)CCl)c1 + hydrogen chloride, Cl: chlorination of a saturated carbon | -23.4 | -22.7
CS(=O)(=O)c1cc(N)ccn1 + chlorine, ClCl → CS(=O)(=O)c1nccc(N)c1Cl + hydrogen chloride, Cl: chlorination of the aromatic ring | -25.3 | -24.6